Acidities, computed (gas phase, 298.15 K, machine-learned potential, ±0.5 kcal/mol)

C#Cc1cc2ccc(CO)cc2o1

ion formed: atom, deprotonation enthalpy (kcal/mol)
- [C-]#Cc1cc2ccc(CO)cc2o1: C, 360.4
- C#Cc1cc2ccc(C[O-])cc2o1: O, 365.8

C#CCC(O)CC(C)C

- C#CCC([O-])CC(C)C: O, 367.5
- [C-]#CCC(O)CC(C)C: C, 371.6

C#Cc1nsnc1B(O)O

- C#Cc1nsnc1B([O-])O: O, 348.8
- [C-]#Cc1nsnc1B(O)O: C, 363.9

C=NC(=O)Cc1ccncc1

- C=NC(=O)[CH-]c1ccncc1: C, 336.5

CC(=O)Oc1ccc2cc([N+](=O)[O-])oc2c1

- [CH2-]C(=O)Oc1ccc2cc([N+](=O)[O-])oc2c1: C, 351.0

CC(=O)c1ccc2cccc(C(F)(F)F)c2c1

- [CH2-]C(=O)c1ccc2cccc(C(F)(F)F)c2c1: C, 357.5

N#CC1CCN(Br)C1

- N#C[C-]1CCN(Br)C1: C, 366.3